# Computed deprotonation enthalpies of C=CC=CB(O)O (isolated molecules, 298.15 K, machine-learned potential, ±0.4 kcal/mol)

ion formed      atom  deprotonation enthalpy (kcal/mol)
C=CC=CB([O-])O  O     355.1